Tautomeric equilibria (calculated, gas phase, 298.15 K, ±2 kJ/mol)

tautomer A,tautomer B,ΔH (A to B) (kJ/mol),ΔG (A to B) (kJ/mol)
COC1CCCC(C(N)=O)C1,COC1CCCC(C(=N)O)C1,51.1,53.1
COC1CCCC(C(N)=O)C1,COC1CCCC(=C(N)O)C1,101.8,103.6
COP(=O)(OC)C(C)CCC(N)=O,COP(=O)(OC)C(C)CCC(=N)O,56.5,56.0
COP(=O)(OC)C(C)CCC(N)=O,COP(=O)(OC)C(C)CC=C(N)O,99.9,103.4
COCC(=O)N(C)CS,COC=C(O)N(C)CS,86.6,87.2